**Acidities of CC(C)(C)CN=CCC=O, calculated (gas phase, 298.15 K, ±2 kJ/mol)**

ion formed	atom	deprotonation enthalpy (kJ/mol)
CC(C)(C)CN=C[CH-]C=O	C	1427